**Calculated isomers (isolated molecules, 298.15 K)**

**C10H14BrClN2 (±0.2 kcal/mol)**

| isomer | relative enthalpy (kcal/mol) |
| --- | --- |
| N#C[C@H]1CN[C@@H]2[C@@H](C1)[C@H](Br)CC[C@@H]2Cl | 7.3 |
| N#C[C@H]1CN[C@H]2[C@H](C1)[C@H](Br)CC[C@H]2Cl | 0.0 |
| N#C[C@H]1CN[C@H]2[C@@H](C1)[C@@H](Br)CC[C@@H]2Cl | 5.1 |
| N#C[C@H]1CN[C@@H]2[C@H](C1)[C@@H](Br)CC[C@H]2Cl | 3.1 |

**C12H21NOS (±0.2 kcal/mol)**

| isomer | relative enthalpy (kcal/mol) |
| --- | --- |
| CN[C@H]1CO[C@H]2CC[C@H]3CCSC[C@]32C1 | 3.8 |
| CN[C@H]1CO[C@@H]2CC[C@H]3CCSC[C@@]32C1 | 19.5 |
| CN[C@H]1CO[C@H]2CC[C@H]3CCSC[C@@]32C1 | 0.0 |
| CN[C@H]1CO[C@H]2CC[C@@H]3CCSC[C@@]32C1 | 1.9 |

**C6H3BrF3N (±0.5 kcal/mol)**

| isomer | relative enthalpy (kcal/mol) |
| --- | --- |
| FC(F)(F)c1cc(Br)ccn1 | 0.4 |
| FC(F)(F)c1ccnc(Br)c1 | 0.0 |

**C7H8F2O2 (±0.2 kcal/mol)**

| isomer | relative enthalpy (kcal/mol) |
| --- | --- |
| COC(=O)/C=C/C=C\C(F)F | 1.9 |
| COC(=O)/C=C/C=C/C(F)F | 0.0 |
| COC(=O)/C=C\C=C/C(F)F | 3.7 |
| COC(=O)/C=C\C=C\C(F)F | 2.2 |